Geometry, calculated (isolated molecules, Å, at the energy minimum)

38
C16H18N2OSi
C -3.68 -0.79 -3.31
C -4.95 -0.26 -1.33
H -1.78 -1.21 1.47
C -1.12 -0.49 -2.77
H -0.43 -2.19 0.91
H 2.71 2.19 1.38
H -5.82 -0.86 -3.18
C -4.90 -0.66 -2.66
H 5.84 -0.08 -0.56
H -5.90 -0.16 -0.82
C -0.54 1.57 2.19
H 1.49 0.14 -2.04
H -0.70 -1.98 2.64
C -2.73 -0.11 -1.24
C 4.89 0.29 -0.22
N 2.69 0.46 0.14
C -0.57 -0.11 -1.57
H -0.56 -0.74 -3.66
Si 0.38 0.02 1.73
H 2.39 0.49 3.16
C 1.29 0.25 0.05
H 2.33 -1.20 2.66
C 3.30 1.48 0.83
H -1.31 1.79 1.46
C 0.80 0.09 -1.20
H 5.39 2.08 1.03
H -3.62 -1.10 -4.35
N -3.86 0.03 -0.59
C -2.53 -0.51 -2.57
H 0.13 2.43 2.26
H 3.40 -1.14 -1.09
C 4.65 1.41 0.63
H 1.25 -0.62 3.93
C -0.74 -1.48 1.68
O -1.54 0.14 -0.63
C 1.72 -0.35 2.98
C 3.67 -0.27 -0.51
H -1.02 1.44 3.16

Structure: C[Si](C)(C)/C(=C\c1cc2cccnc2o1)n1cccc1

24
C9H13FO
H -2.70 -0.74 0.63
C 0.53 -1.97 0.85
O 0.93 0.73 -0.25
C 0.99 1.53 -1.35
H -1.27 0.67 2.18
H -0.37 1.93 -2.99
H 0.35 -2.65 1.68
F 3.26 1.53 -2.02
H 1.52 -1.54 0.98
H 0.52 -2.54 -0.08
H -0.71 -0.80 2.99
C -1.91 -1.50 0.64
H 2.56 2.75 -0.59
H 0.46 0.35 2.33
H 2.05 3.11 -2.26
H -1.96 -2.05 -0.30
C -0.97 0.46 -1.38
H -1.94 0.12 -1.66
C -0.26 0.08 -0.28
H -2.12 -2.20 1.45
C -0.54 -0.87 0.84
C 2.22 2.32 -1.53
C -0.15 1.41 -2.07
C -0.51 -0.11 2.17

Structure: CC(C)(C)c1ccc(CF)o1

32
C9H21NSi
C -2.31 -0.92 1.72
N -1.72 0.48 -1.03
H 1.95 -0.57 -3.10
H -0.97 1.91 0.24
H -2.97 -1.06 2.57
H 2.09 2.43 -2.19
H -2.61 0.95 -1.17
C 3.12 0.08 -0.20
C 0.17 0.11 0.48
H 3.90 0.27 -0.95
H -0.44 -1.88 -0.12
H 1.48 2.90 -0.61
H 3.34 0.72 0.66
C -2.11 0.57 1.45
H -1.12 -2.68 2.11
C 1.33 2.21 -1.45
H 0.93 -1.86 0.96
H 0.20 -0.49 -2.86
H -0.51 -1.21 2.85
H -1.69 1.04 2.35
C 1.15 -0.70 -2.37
C -0.03 -1.38 0.77
C -0.97 -1.61 1.95
H 0.63 0.55 1.38
C -1.17 0.83 0.28
H -2.81 -1.38 0.86
H -1.92 -0.52 -1.08
H 1.16 -1.75 -2.07
H -3.07 1.06 1.26
H 0.35 2.43 -1.89
H 3.22 -0.95 0.12
Si 1.42 0.43 -0.91

Structure: C[Si](C)(C)[C@@H]1CCCC[C@@H]1N

32
C9H21NSi
H 0.42 -2.43 1.70
H 0.68 0.59 1.59
H 1.89 0.86 -3.36
C 1.72 0.19 -2.51
C 0.89 2.45 -0.60
H -0.10 -1.40 -0.56
C 0.31 -1.44 2.15
H 2.65 0.10 -1.95
C -2.06 -1.24 1.38
Si 0.36 0.86 -1.42
H -0.82 1.88 -3.34
H 2.76 -0.59 1.49
H 2.24 -1.45 0.21
H -3.09 -1.05 1.69
H -1.93 1.70 -1.98
H -1.74 0.80 0.78
H -1.43 -1.99 3.30
C 0.75 -0.40 1.12
H -1.51 0.30 -2.97
C -0.17 -0.40 -0.10
H 1.12 3.21 -1.35
C -1.13 -1.23 2.59
H 0.98 -1.40 3.01
H 0.11 2.85 0.05
H -1.22 -0.26 3.10
H 1.79 2.29 0.00
N 2.14 -0.56 0.68
C -1.63 -0.20 0.34
H -2.29 -0.24 -0.52
H 1.46 -0.79 -2.91
C -1.12 1.21 -2.52
H -2.04 -2.23 0.92

Structure: C[Si](C)(C)[C@@H]1CCCC[C@H]1N

19
C6H6FN4PS
N -2.54 1.51 0.46
H 2.81 0.73 1.82
C 1.74 0.85 1.67
C -0.38 0.54 -0.18
C -2.53 -0.29 -0.89
H 1.21 0.08 2.24
H 1.87 -1.33 -1.40
H 3.06 -1.04 -0.12
C -1.22 1.47 0.45
F -0.65 2.46 1.14
C -1.12 -0.38 -0.92
H 1.45 1.84 2.03
N -3.23 0.61 -0.21
H 1.47 -1.72 0.28
C 2.00 -1.02 -0.37
P 1.45 0.71 -0.14
N -0.65 -1.41 -1.72
S -3.15 -1.54 -1.88
N -1.58 -2.08 -2.27

Structure: CP(C)c1c(F)nnc2snnc12

28
C14H13N
C 0.25 -0.90 0.67
C -1.50 2.69 -0.78
C -1.30 0.95 0.98
H -1.02 -0.60 2.40
H 1.16 0.83 -2.90
C 0.42 1.34 -2.30
N 0.54 3.47 -5.07
C 0.04 0.81 -1.05
C 0.23 3.04 -4.04
H -0.73 -3.45 0.46
C -0.16 2.50 -2.76
C 1.63 -1.93 2.50
H -2.04 1.47 1.58
H 2.11 -2.84 2.84
C 0.87 -2.17 1.20
C -0.93 1.49 -0.28
C -0.72 -0.21 1.44
C -0.19 -3.26 1.39
H 0.95 -1.59 3.29
H -1.57 4.10 -2.38
H -0.92 -2.97 2.15
H 2.40 -1.16 2.37
C -1.13 3.19 -1.99
H 1.58 -2.52 0.45
H 0.28 -4.19 1.72
C 0.62 -0.38 -0.55
H -2.25 3.20 -0.18
H 1.36 -0.89 -1.15

Structure: CC(C)c1ccc2ccc(C#N)cc2c1